**Calculated conformers (gas phase, atoms numbered as in the SMILES, hydrogens last, ±0.1 kcal/mol)**

c1ccc(Cc2ccsc2)cc1

conformer: shape | ΔE (kcal/mol)
1: C3-C4-C5-C6 -52°; C4-C5-C6-C7 -54° | 0.00
2: C3-C4-C5-C6 123°; C4-C5-C6-C7 -59° | 0.01

c1ccc(Cc2cscc2C2CC2)cc1

1: C3-C4-C5-C6 138°; C4-C5-C6-C7 116°; C9-C10-C11-C12 30° | 0.00
2: C3-C4-C5-C6 -131°; C4-C5-C6-C7 -115°; C9-C10-C11-C12 -31° | 0.03
3: C3-C4-C5-C6 -41°; C4-C5-C6-C7 115°; C9-C10-C11-C12 -82° | 0.10
4: C3-C4-C5-C6 -88°; C4-C5-C6-C7 4°; C9-C10-C11-C12 95° | 0.64

c1scc(C2CC2)c1C1CC1

1: C3-C4-C5-C6 -21°; C4-C8-C9-C10 157° | 0.00
2: C3-C4-C5-C6 -98°; C4-C8-C9-C10 -159° | 0.22
3: C3-C4-C5-C6 77°; C4-C8-C9-C10 148° | 0.37

C#Cc1c(C#N)cccc1C(C)C

1: C9-C10-C11-C12 -62° | 0.00
2: C9-C10-C11-C12 117° | 1.13

C#Cc1c(C2CC2)cccc1C(C)(C)C

1: C3-C4-C5-C6 -83°; C10-C11-C12-C13 0° | 0.00
2: C3-C4-C5-C6 38°; C10-C11-C12-C13 -118° | 3.11
3: C3-C4-C5-C6 -83°; C10-C11-C12-C13 -178° | 3.62
4: C3-C4-C5-C6 -38°; C10-C11-C12-C13 180° | 7.39

C#Cc1c(C2CC2)cccc1N(C)C

1: C3-C4-C5-C6 -150°; C10-C11-N12-C13 -116° | 0.00
2: C3-C4-C5-C6 40°; C10-C11-N12-C13 18° | 1.92
3: C3-C4-C5-C6 -83°; C10-C11-N12-C13 -114° | 3.08
4: C3-C4-C5-C6 37°; C10-C11-N12-C13 -113° | 5.26